Conformers, computed (isolated molecules, atoms numbered as in the SMILES, hydrogens last, ±0.4 kJ/mol)

**CC#CCC(=O)[C@H](O)c1ccc(C(F)(F)F)cc1**

conformer	shape	ΔE (kJ/mol)
1	C3-C4-C5-O6 -131°; C4-C5-C7-O8 -178°; C5-C7-O8-H25 0°; C5-C7-C9-C10 -93°; C11-C12-C13-F14 -141°; hydrogen bond O8-H···O6 1.97 Å	0.00
2	C3-C4-C5-O6 -132°; C4-C5-C7-O8 -178°; C5-C7-O8-H25 0°; C5-C7-C9-C10 86°; C11-C12-C13-F14 -73°; hydrogen bond O8-H···O6 1.97 Å	0.06
3	C3-C4-C5-O6 -132°; C4-C5-C7-O8 -179°; C5-C7-O8-H25 1°; C5-C7-C9-C10 -96°; C11-C12-C13-F14 26°; hydrogen bond O8-H···O6 1.97 Å	0.08
4	C3-C4-C5-O6 -132°; C4-C5-C7-O8 -178°; C5-C7-O8-H25 0°; C5-C7-C9-C10 -95°; C11-C12-C13-F14 120°; hydrogen bond O8-H···O6 1.97 Å	0.10
5	C3-C4-C5-O6 -131°; C4-C5-C7-O8 -178°; C5-C7-O8-H25 1°; C5-C7-C9-C10 -94°; C11-C12-C13-F14 -66°; hydrogen bond O8-H···O6 1.97 Å	0.12

**CC#CCC(=O)[C@H](O)c1ccc(C)cc1**

conformer	shape	ΔE (kJ/mol)
1	C3-C4-C5-O6 -130°; C4-C5-C7-O8 -177°; C5-C7-O8-H22 -1°; C5-C7-C9-C10 -95°; hydrogen bond O8-H···O6 1.98 Å	0.00
2	C3-C4-C5-O6 -129°; C4-C5-C7-O8 -178°; C5-C7-O8-H22 0°; C5-C7-C9-C10 -95°; hydrogen bond O8-H···O6 1.97 Å	0.10
3	C3-C4-C5-O6 -132°; C4-C5-C7-O8 -178°; C5-C7-O8-H22 0°; C5-C7-C9-C10 -101°; hydrogen bond O8-H···O6 1.98 Å	0.15
4	C3-C4-C5-O6 -132°; C4-C5-C7-O8 -178°; C5-C7-O8-H22 -1°; C5-C7-C9-C10 -98°; hydrogen bond O8-H···O6 1.98 Å	0.21
5	C3-C4-C5-O6 -132°; C4-C5-C7-O8 -179°; C5-C7-O8-H22 0°; C5-C7-C9-C10 -102°; hydrogen bond O8-H···O6 1.98 Å	0.42

**CC(=O)[C@H](N)O**

conformer	shape	ΔE (kJ/mol)
1	C1-C2-C4-N5 -55°; C2-C4-N5-H11 -71°; C2-C4-O6-H13 1°; hydrogen bond O6-H···O3 1.98 Å	0.00
2	C1-C2-C4-N5 162°; C2-C4-N5-H11 144°; C2-C4-O6-H13 95°; hydrogen bond N5-H···O3 2.15 Å	9.34
3	C1-C2-C4-N5 175°; C2-C4-N5-H11 -17°; C2-C4-O6-H13 149°	11.00
4	C1-C2-C4-N5 60°; C2-C4-N5-H11 65°; C2-C4-O6-H13 -83°	28.82